Bond dissociation enthalpies (calculated, gas phase, 298.15 K, ±2 kJ/mol)

C=Cc1cccc(CCC(=O)OC)c1:

bond: radicals formed | bond dissociation enthalpy (kJ/mol)
C-C: [CH]=C + COC(=O)CCc1c[c]ccc1 | 486
C-H: C=Cc1[c]ccc(CCC(=O)OC)c1 + [H] | 473
C-H: C=Cc1cc[c]c(CCC(=O)OC)c1 + [H] | 472
C-H: C=Cc1c[c]cc(CCC(=O)OC)c1 + [H] | 471
C-H: C=Cc1[c]c(CCC(=O)OC)ccc1 + [H] | 471
C-H: [CH]=Cc1cccc(CCC(=O)OC)c1 + [H] | 468
C-H: C=[C]c1cccc(CCC(=O)OC)c1 + [H] | 433
C-C: C=Cc1c[c]ccc1 + [CH2]CC(=O)OC | 433
C-O: C=Cc1cccc(CC[C]=O)c1 + C[O] | 421
C-H: [CH2]OC(=O)CCc1cccc(C=C)c1 + [H] | 417
C-H: C=Cc1cccc(C[CH]C(=O)OC)c1 + [H] | 399
C-C: [CH2]Cc1cccc(C=C)c1 + CO[C]=O | 397
C-H: C=Cc1cccc([CH]CC(=O)OC)c1 + [H] | 374
C-O: C=Cc1cccc(CCC([O])=O)c1 + [CH3] | 368
C-C: [CH2]c1cccc(C=C)c1 + [CH2]C(=O)OC | 312

C=Cc1cccc(CCC(C)(C)C)c1:

C-C: [CH]=C + CC(C)(C)CCc1c[c]ccc1 | 484
C-H: C=Cc1cc[c]c(CCC(C)(C)C)c1 + [H] | 472
C-H: C=Cc1c[c]cc(CCC(C)(C)C)c1 + [H] | 470
C-H: C=Cc1[c]ccc(CCC(C)(C)C)c1 + [H] | 470
C-H: C=Cc1[c]c(CCC(C)(C)C)ccc1 + [H] | 469
C-H: [CH]=Cc1cccc(CCC(C)(C)C)c1 + [H] | 464
C-H: C=[C]c1cccc(CCC(C)(C)C)c1 + [H] | 432
C-C: C=Cc1c[c]ccc1 + [CH2]CC(C)(C)C | 428
C-H: [CH2]C(C)(C)CCc1cccc(C=C)c1 + [H] | 426
C-H: C=Cc1cccc(C[CH]C(C)(C)C)c1 + [H] | 417
C-H: C=Cc1cccc([CH]CC(C)(C)C)c1 + [H] | 366
C-C: [CH2]Cc1cccc(C=C)c1 + C[C](C)C | 362
C-C: C=Cc1cccc(CC[C](C)C)c1 + [CH3] | 361
C-C: [CH2]c1cccc(C=C)c1 + [CH2]C(C)(C)C | 323

C=Cc1cccc(CCC(C)=O)c1:

C-C: [CH]=C + CC(=O)CCc1c[c]ccc1 | 484
C-H: C=Cc1cc[c]c(CCC(C)=O)c1 + [H] | 471
C-H: C=Cc1c[c]cc(CCC(C)=O)c1 + [H] | 470
C-H: C=Cc1[c]ccc(CCC(C)=O)c1 + [H] | 470
C-H: [CH]=Cc1cccc(CCC(C)=O)c1 + [H] | 468
C-H: C=Cc1[c]c(CCC(C)=O)ccc1 + [H] | 467
C-H: C=[C]c1cccc(CCC(C)=O)c1 + [H] | 432
C-C: C=Cc1c[c]ccc1 + [CH2]CC(C)=O | 431
C-H: [CH2]C(=O)CCc1cccc(C=C)c1 + [H] | 403
C-H: C=Cc1cccc(C[CH]C(C)=O)c1 + [H] | 383
C-H: C=Cc1cccc([CH]CC(C)=O)c1 + [H] | 370
C-C: C=Cc1cccc(CC[C]=O)c1 + [CH3] | 354
C-C: [CH2]Cc1cccc(C=C)c1 + C[C]=O | 354
C-C: [CH2]c1cccc(C=C)c1 + [CH2]C(C)=O | 303

C=Cc1cccc(CCCC)c1:

C-C: [CH]=C + CCCCc1c[c]ccc1 | 484
C-H: C=Cc1cc[c]c(CCCC)c1 + [H] | 472
C-H: C=Cc1[c]c(CCCC)ccc1 + [H] | 471
C-H: C=Cc1c[c]cc(CCCC)c1 + [H] | 470
C-H: C=Cc1[c]ccc(CCCC)c1 + [H] | 470
C-H: [CH]=Cc1cccc(CCCC)c1 + [H] | 464
C-H: C=[C]c1cccc(CCCC)c1 + [H] | 432
C-C: C=Cc1c[c]ccc1 + [CH2]CCC | 430
C-H: [CH2]CCCc1cccc(C=C)c1 + [H] | 424
C-H: C=Cc1cccc(C[CH]CC)c1 + [H] | 415
C-H: C=Cc1cccc(CC[CH]C)c1 + [H] | 413
C-C: [CH2]CCc1cccc(C=C)c1 + [CH3] | 374
C-C: [CH2]Cc1cccc(C=C)c1 + [CH2]C | 373
C-H: C=Cc1cccc([CH]CCC)c1 + [H] | 369
C-C: [CH2]c1cccc(C=C)c1 + [CH2]CC | 323

C=Cc1cccc(CCCN)c1:

C-C: [CH]=C + NCCCc1c[c]ccc1 | 484
C-H: C=Cc1cc[c]c(CCCN)c1 + [H] | 471
C-H: C=Cc1c[c]cc(CCCN)c1 + [H] | 470
C-H: C=Cc1[c]ccc(CCCN)c1 + [H] | 470
C-H: C=Cc1[c]c(CCCN)ccc1 + [H] | 468
C-H: [CH]=Cc1cccc(CCCN)c1 + [H] | 468
C-C: C=Cc1c[c]ccc1 + [CH2]CCN | 433
C-H: C=[C]c1cccc(CCCN)c1 + [H] | 432
C-H: C=Cc1cccc(C[CH]CN)c1 + [H] | 416
N-H: C=Cc1cccc(CCC[NH])c1 + [H] | 415
C-H: C=Cc1cccc(CC[CH]N)c1 + [H] | 387
C-H: C=Cc1cccc([CH]CCN)c1 + [H] | 370
C-N: [CH2]CCc1cccc(C=C)c1 + [NH2] | 361
C-C: [CH2]Cc1cccc(C=C)c1 + [CH2]N | 348
C-C: [CH2]c1cccc(C=C)c1 + [CH2]CN | 327

C=Cc1cccc(CCCc2ccccc2)c1:

C-C: [CH]=C + [c]1cccc(CCCc2ccccc2)c1 | 487
C-H: C=Cc1[c]ccc(CCCc2ccccc2)c1 + [H] | 472
C-H: C=Cc1cccc(CCCc2cc[c]cc2)c1 + [H] | 472
C-H: C=Cc1cc[c]c(CCCc2ccccc2)c1 + [H] | 471
C-H: C=Cc1c[c]cc(CCCc2ccccc2)c1 + [H] | 470
C-H: C=Cc1cccc(CCCc2c[c]ccc2)c1 + [H] | 470
C-H: C=Cc1[c]c(CCCc2ccccc2)ccc1 + [H] | 469
C-H: C=Cc1cccc(CCCc2[c]cccc2)c1 + [H] | 468
C-H: [CH]=Cc1cccc(CCCc2ccccc2)c1 + [H] | 465
C-H: C=[C]c1cccc(CCCc2ccccc2)c1 + [H] | 437
C-C: C=Cc1c[c]ccc1 + [CH2]CCc1ccccc1 | 437
C-C: [CH2]CCc1cccc(C=C)c1 + [c]1ccccc1 | 436
C-H: C=Cc1cccc(C[CH]Cc2ccccc2)c1 + [H] | 414
C-H: C=Cc1cccc([CH]CCc2ccccc2)c1 + [H] | 372
C-H: C=Cc1cccc(CC[CH]c2ccccc2)c1 + [H] | 370
C-C: [CH2]Cc1cccc(C=C)c1 + [CH2]c1ccccc1 | 332
C-C: [CH2]c1cccc(C=C)c1 + [CH2]Cc1ccccc1 | 332

C=Cc1cccc(CCN(C)C)c1:

C-C: [CH]=C + CN(C)CCc1c[c]ccc1 | 484
C-H: C=Cc1cc[c]c(CCN(C)C)c1 + [H] | 472
C-H: C=Cc1c[c]cc(CCN(C)C)c1 + [H] | 471
C-H: C=Cc1[c]ccc(CCN(C)C)c1 + [H] | 470
C-H: C=Cc1[c]c(CCN(C)C)ccc1 + [H] | 469
C-H: [CH]=Cc1cccc(CCN(C)C)c1 + [H] | 468
C-H: C=[C]c1cccc(CCN(C)C)c1 + [H] | 432
C-C: C=Cc1c[c]ccc1 + [CH2]CN(C)C | 429
C-H: C=Cc1cccc(C[CH]N(C)C)c1 + [H] | 386
C-H: [CH2]N(C)CCc1cccc(C=C)c1 + [H] | 384
C-H: C=Cc1cccc([CH]CN(C)C)c1 + [H] | 367
C-N: [CH2]Cc1cccc(C=C)c1 + C[N]C | 333
C-N: C=Cc1cccc(CC[N]C)c1 + [CH3] | 326
C-C: [CH2]c1cccc(C=C)c1 + [CH2]N(C)C | 289

C=Cc1cccc(CCN)c1:

C-C: [CH]=C + NCCc1c[c]ccc1 | 484
C-H: C=Cc1cc[c]c(CCN)c1 + [H] | 472
C-H: C=Cc1c[c]cc(CCN)c1 + [H] | 471
C-H: C=Cc1[c]ccc(CCN)c1 + [H] | 471
C-H: C=Cc1[c]c(CCN)ccc1 + [H] | 469
C-H: [CH]=Cc1cccc(CCN)c1 + [H] | 465
C-C: C=Cc1c[c]ccc1 + [CH2]CN | 435
C-H: C=[C]c1cccc(CCN)c1 + [H] | 433
N-H: C=Cc1cccc(CC[NH])c1 + [H] | 420
C-H: C=Cc1cccc(C[CH]N)c1 + [H] | 385
C-H: C=Cc1cccc([CH]CN)c1 + [H] | 374
C-N: [CH2]Cc1cccc(C=C)c1 + [NH2] | 364
C-C: [CH2]c1cccc(C=C)c1 + [CH2]N | 297